Reaction enthalpies from bond strengths (calculated, isolated molecules, 298.15 K, bond dissociation enthalpies in kJ/mol, from a machine-learned potential, ±2 kJ/mol)

CC(CC(=O)O)N=O + Cl → CCl + O=NCCC(=O)O
Broken: C-C in CC(CC(=O)O)N=O 254.4, Cl-H in Cl 431.1
Formed: C-Cl in CCl 349.7, C-H in O=NCCC(=O)O 296.2
ΔH = 685.5 - 645.9 = 39.6 kJ/mol